Computed conformers of CC(C)(C)c1ccc(F)cc1C#N (gas phase, atoms numbered as in the SMILES, hydrogens last, ±0.1 kcal/mol):

| conformer | shape | ΔE (kcal/mol) |
| --- | --- | --- |
| 1 | C1-C2-C5-C6 0° | 0.00 |
| 2 | C1-C2-C5-C6 180° | 2.80 |